Computed conformers (gas phase, atoms numbered as in the SMILES, hydrogens last, ±0.1 kcal/mol)

**CC(C)(C)c1cc(C(=O)O)n[nH]1**

conformer	shape	energy above the lowest (kcal/mol)
1	C1-C2-C5-C6 0°; C6-C7-C8-O9 0°; C7-C8-O10-H23 0°; hydrogen bond O10-H···N11 2.10 Å	0.00
2	C1-C2-C5-C6 -1°; C6-C7-C8-O9 0°; C7-C8-O10-H23 -180°	1.18
3	C1-C2-C5-C6 120°; C6-C7-C8-O9 180°; C7-C8-O10-H23 -180°	2.04
4	C1-C2-C5-C6 -180°; C6-C7-C8-O9 180°; C7-C8-O10-H23 180°	2.32

**COC(=O)/C=C/[C@@H](O)C(F)F**

conformer	shape	energy above the lowest (kcal/mol)
1	C1-O2-C3-O4 0°; O2-C3-C5-C6 -179°; C5-C6-C7-O8 2°; C6-C7-O8-H18 -178°; C6-C7-C9-F10 180°	0.00
2	C1-O2-C3-O4 0°; O2-C3-C5-C6 179°; C5-C6-C7-O8 9°; C6-C7-O8-H18 60°; C6-C7-C9-F10 57°	0.85
3	C1-O2-C3-O4 0°; O2-C3-C5-C6 0°; C5-C6-C7-O8 9°; C6-C7-O8-H18 60°; C6-C7-C9-F10 57°	1.34
4	C1-O2-C3-O4 0°; O2-C3-C5-C6 179°; C5-C6-C7-O8 138°; C6-C7-O8-H18 178°; C6-C7-C9-F10 -175°	1.36
5	C1-O2-C3-O4 0°; O2-C3-C5-C6 179°; C5-C6-C7-O8 -2°; C6-C7-O8-H18 174°; C6-C7-C9-F10 180°	1.54

**COC(=O)/C=C\[C@@H](O)C(F)F**

conformer	shape	energy above the lowest (kcal/mol)
1	C1-O2-C3-O4 0°; O2-C3-C5-C6 170°; C5-C6-C7-O8 66°; C6-C7-O8-H18 -72°; C6-C7-C9-F10 63°; hydrogen bond O8-H···O4 1.92 Å	0.00
2	C1-O2-C3-O4 0°; O2-C3-C5-C6 -169°; C5-C6-C7-O8 158°; C6-C7-O8-H18 174°; C6-C7-C9-F10 -173°	0.70
3	C1-O2-C3-O4 0°; O2-C3-C5-C6 -179°; C5-C6-C7-O8 -32°; C6-C7-O8-H18 47°; C6-C7-C9-F10 58°; hydrogen bond O8-H···O4 1.73 Å	0.78
4	C1-O2-C3-O4 0°; O2-C3-C5-C6 177°; C5-C6-C7-O8 -43°; C6-C7-O8-H18 59°; C6-C7-C9-F10 52°; hydrogen bond O8-H···O4 1.81 Å	1.18
5	C1-O2-C3-O4 1°; O2-C3-C5-C6 177°; C5-C6-C7-O8 147°; C6-C7-O8-H18 -176°; C6-C7-C9-F10 65°	2.29